**Computed conformers (isolated molecules, atoms numbered as in the SMILES, hydrogens last, ±0.004 eV)**

**C#C[C@H](C)COC**

conformer: shape, energy above the lowest (eV)
- 1: C2-C3-C5-O6 -175°; C3-C5-O6-C7 -179°, 0.000
- 2: C2-C3-C5-O6 -179°; C3-C5-O6-C7 75°, 0.043
- 3: C2-C3-C5-O6 -65°; C3-C5-O6-C7 176°, 0.050
- 4: C2-C3-C5-O6 67°; C3-C5-O6-C7 -177°, 0.055
- 5: C2-C3-C5-O6 -53°; C3-C5-O6-C7 -66°, 0.087

**NCSSCS**

- 1: H7-N1-C2-S3 63°; N1-C2-S3-S4 -56°; C2-S3-S4-C5 -93°; S3-S4-C5-S6 68°; S4-C5-S6-H13 63°, 0.000
- 2: H7-N1-C2-S3 -60°; N1-C2-S3-S4 60°; C2-S3-S4-C5 87°; S3-S4-C5-S6 -179°; S4-C5-S6-H13 68°, 0.019
- 3: H7-N1-C2-S3 65°; N1-C2-S3-S4 -57°; C2-S3-S4-C5 96°; S3-S4-C5-S6 176°; S4-C5-S6-H13 -67°, 0.038
- 4: H7-N1-C2-S3 64°; N1-C2-S3-S4 -59°; C2-S3-S4-C5 96°; S3-S4-C5-S6 65°; S4-C5-S6-H13 -63°, 0.042
- 5: H7-N1-C2-S3 -65°; N1-C2-S3-S4 60°; C2-S3-S4-C5 -96°; S3-S4-C5-S6 180°; S4-C5-S6-H13 -67°, 0.045

**C=CN1CCN(C#N)CC1**

- 1: C1-C2-N3-C4 8°, 0.000
- 2: C1-C2-N3-C4 -8°, 0.013
- 3: C1-C2-N3-C4 148°, 0.056
- 4: C1-C2-N3-C4 -11°, 0.243